# Computed conformers (isolated molecules, atoms numbered as in the SMILES, hydrogens last, ±0.004 eV)

## O=C(COc1ccccc1)Cc1ccccc1

| conformer | shape | ΔE (eV) |
| --- | --- | --- |
| 1 | O1-C2-C3-O4 -154°; C2-C3-O4-C5 79°; C3-O4-C5-C6 173°; O1-C2-C11-C12 87°; C2-C11-C12-C13 115° | 0.000 |
| 2 | O1-C2-C3-O4 -154°; C2-C3-O4-C5 71°; C3-O4-C5-C6 179°; O1-C2-C11-C12 -106°; C2-C11-C12-C13 -104° | 0.004 |
| 3 | O1-C2-C3-O4 -149°; C2-C3-O4-C5 -175°; C3-O4-C5-C6 2°; O1-C2-C11-C12 -109°; C2-C11-C12-C13 -102° | 0.030 |

## CC(=O)O/C=C/C=C\c1ccco1

| conformer | shape | ΔE (eV) |
| --- | --- | --- |
| 1 | C1-C2-O4-C5 180°; C2-O4-C5-C6 180°; C5-C6-C7-C8 180°; C7-C8-C9-C10 180° | 0.000 |
| 2 | C1-C2-O4-C5 -180°; C2-O4-C5-C6 -179°; C5-C6-C7-C8 174°; C7-C8-C9-C10 -24° | 0.051 |
| 3 | C1-C2-O4-C5 180°; C2-O4-C5-C6 -1°; C5-C6-C7-C8 -180°; C7-C8-C9-C10 180° | 0.152 |
| 4 | C1-C2-O4-C5 -179°; C2-O4-C5-C6 32°; C5-C6-C7-C8 169°; C7-C8-C9-C10 -22° | 0.164 |
| 5 | C1-C2-O4-C5 -180°; C2-O4-C5-C6 -174°; C5-C6-C7-C8 -36°; C7-C8-C9-C10 -177° | 0.217 |

## COc1c(S(N)(=O)=O)cccc1S(=O)(=O)c1nnco1

| conformer | shape | ΔE (eV) |
| --- | --- | --- |
| 1 | C1-O2-C3-C4 -93°; C3-C4-S5-N6 -54°; C4-S5-N6-H24 59°; C11-C12-S13-O14 131°; C12-S13-C16-N17 23° | 0.000 |
| 2 | C1-O2-C3-C4 -96°; C3-C4-S5-N6 -55°; C4-S5-N6-H24 -72°; C11-C12-S13-O14 -16°; C12-S13-C16-N17 -121° | 0.068 |
| 3 | C1-O2-C3-C4 93°; C3-C4-S5-N6 59°; C4-S5-N6-H24 -99°; C11-C12-S13-O14 -124°; C12-S13-C16-N17 -50° | 0.090 |
| 4 | C1-O2-C3-C4 -98°; C3-C4-S5-N6 -59°; C4-S5-N6-H24 -135°; C11-C12-S13-O14 -18°; C12-S13-C16-N17 -128° | 0.104 |
| 5 | C1-O2-C3-C4 109°; C3-C4-S5-N6 62°; C4-S5-N6-H24 -91°; C11-C12-S13-O14 153°; C12-S13-C16-N17 4° | 0.192 |

## COc1cc(/C=N/O)c(C(=O)Nc2cnon2)c(NC(C)=O)c1

| conformer | shape | ΔE (eV) |
| --- | --- | --- |
| 1 | C1-O2-C3-C4 -180°; C4-C5-C6-N7 -39°; C6-N7-O8-H29 178°; C5-C9-C10-O11 146°; C9-C10-N12-C13 180°; hydrogen bond N19-H···O11 1.87 Å | 0.000 |
| 2 | C1-O2-C3-C4 180°; C4-C5-C6-N7 -156°; C6-N7-O8-H29 -179°; C5-C9-C10-O11 -135°; C9-C10-N12-C13 -171°; hydrogen bond N19-H···O11 1.95 Å | 0.014 |
| 3 | C1-O2-C3-C4 -2°; C4-C5-C6-N7 34°; C6-N7-O8-H29 -178°; C5-C9-C10-O11 -143°; C9-C10-N12-C13 -180°; hydrogen bond N19-H···O11 1.90 Å | 0.047 |
| 4 | C1-O2-C3-C4 1°; C4-C5-C6-N7 154°; C6-N7-O8-H29 -180°; C5-C9-C10-O11 135°; C9-C10-N12-C13 170°; hydrogen bond N19-H···O11 1.94 Å | 0.080 |
| 5 | C1-O2-C3-C4 1°; C4-C5-C6-N7 -22°; C6-N7-O8-H29 177°; C5-C9-C10-O11 130°; C9-C10-N12-C13 -13°; hydrogen bond N19-H···O11 2.01 Å | 0.180 |

## COc1cc(/C=N\O)c(C(=O)Nc2cnon2)c(NC(C)=O)c1

| conformer | shape | ΔE (eV) |
| --- | --- | --- |
| 1 | C1-O2-C3-C4 180°; C4-C5-C6-N7 -93°; C6-N7-O8-H29 -178°; C5-C9-C10-O11 141°; C9-C10-N12-C13 177°; hydrogen bond N12-H···O8 1.90 Å; hydrogen bond N19-H···O11 1.89 Å | 0.000 |
| 2 | C1-O2-C3-C4 180°; C4-C5-C6-N7 93°; C6-N7-O8-H29 179°; C5-C9-C10-O11 -142°; C9-C10-N12-C13 -177°; hydrogen bond N12-H···O8 1.90 Å; hydrogen bond N19-H···O11 1.88 Å | 0.003 |
| 3 | C1-O2-C3-C4 -1°; C4-C5-C6-N7 92°; C6-N7-O8-H29 178°; C5-C9-C10-O11 -140°; C9-C10-N12-C13 -177°; hydrogen bond N12-H···O8 1.91 Å; hydrogen bond N19-H···O11 1.90 Å | 0.060 |
| 4 | C1-O2-C3-C4 -1°; C4-C5-C6-N7 53°; C6-N7-O8-H29 177°; C5-C9-C10-O11 -145°; C9-C10-N12-C13 -178°; hydrogen bond N19-H···O11 1.89 Å | 0.131 |
| 5 | C1-O2-C3-C4 -180°; C4-C5-C6-N7 -89°; C6-N7-O8-H29 173°; C5-C9-C10-O11 142°; C9-C10-N12-C13 176°; hydrogen bond N12-H···O8 1.98 Å; hydrogen bond N19-H···O11 1.87 Å | 0.264 |

## C#C[C@H]1CCC[C@](N)(S(C)(=O)=O)C1

| conformer | shape | ΔE (eV) |
| --- | --- | --- |
| 1 | C6-C7-N8-H22 -67°; C6-C7-S9-C10 -180°; C2 on C3 equatorial; N8 on C7 equatorial; S9 on C7 axial | 0.000 |
| 2 | C6-C7-N8-H22 -50°; C6-C7-S9-C10 56°; C2 on C3 equatorial; N8 on C7 equatorial; S9 on C7 axial | 0.011 |
| 3 | C6-C7-N8-H22 -65°; C6-C7-S9-C10 -56°; C2 on C3 axial; N8 on C7 axial; S9 on C7 equatorial | 0.019 |
| 4 | C6-C7-N8-H22 -57°; C6-C7-S9-C10 -72°; C2 on C3 equatorial; N8 on C7 equatorial; S9 on C7 axial | 0.081 |
| 5 | C6-C7-N8-H22 179°; C6-C7-S9-C10 -69° | 0.137 |